Bond lengths and angles (calculated, gas phase, atoms numbered as in the SMILES, hydrogens last)

**OB(O)[C@@]12NC[C@@H]1[C@@H](C(F)(F)F)CCO2**

bond: length (Å)
O1-B2: 1.354
B2-O3: 1.361
B2-C4: 1.596
C4-N5: 1.480
N5-C6: 1.485
C6-C7: 1.538
C7-C8: 1.532
C8-C9: 1.507
C9-F10: 1.340
C9-F11: 1.341
C9-F12: 1.339
C8-C13: 1.524
C13-C14: 1.515
C14-O15: 1.421
C7-C4: 1.559
O15-C4: 1.411

angle: value (degrees)
O1-B2-O3: 120.5
O1-B2-C4: 120.7
O3-B2-C4: 118.9
B2-C4-N5: 115.6
B2-C4-C7: 114.2
B2-C4-O15: 104.8
N5-C4-C7: 87.8
N5-C4-O15: 115.7
C7-C4-O15: 118.8
C4-N5-C6: 89.9
N5-C6-C7: 88.4
C6-C7-C8: 112.3
C6-C7-C4: 85.1
C8-C7-C4: 112.9

**OB(O)[C@@]12NC[C@@H]1[C@H](C(F)(F)F)CCO2**

bond: length (Å)
O1-B2: 1.360
B2-O3: 1.354
B2-C4: 1.588
C4-N5: 1.473
N5-C6: 1.482
C6-C7: 1.542
C7-C8: 1.523
C8-C9: 1.509
C9-F10: 1.341
C9-F11: 1.340
C9-F12: 1.340
C8-C13: 1.524
C13-C14: 1.533
C14-O15: 1.429
C7-C4: 1.561
O15-C4: 1.414

angle: value (degrees)
O1-B2-O3: 121.0
O1-B2-C4: 117.8
O3-B2-C4: 121.2
B2-C4-N5: 117.0
B2-C4-C7: 115.2
B2-C4-O15: 106.0
N5-C4-C7: 89.2
N5-C4-O15: 114.8
C7-C4-O15: 114.6
C4-N5-C6: 91.6
N5-C6-C7: 89.6
C6-C7-C8: 118.0
C6-C7-C4: 86.1
C8-C7-C4: 109.3

**OB(O)[C@@]12NC[C@H]1[C@H](C(F)(F)F)CCO2**

bond: length (Å)
O1-B2: 1.358
B2-O3: 1.359
B2-C4: 1.602
C4-N5: 1.507
N5-C6: 1.522
C6-C7: 1.539
C7-C8: 1.511
C8-C9: 1.504
C9-F10: 1.340
C9-F11: 1.339
C9-F12: 1.341
C8-C13: 1.545
C13-C14: 1.541
C14-O15: 1.438
C7-C4: 1.506
O15-C4: 1.418

angle: value (degrees)
O1-B2-O3: 119.8
O1-B2-C4: 119.0
O3-B2-C4: 121.3
B2-C4-N5: 103.4
B2-C4-C7: 121.1
B2-C4-O15: 109.6
N5-C4-C7: 90.2
N5-C4-O15: 120.4
C7-C4-O15: 111.4
C4-N5-C6: 85.8
N5-C6-C7: 88.4
C6-C7-C8: 138.0
C6-C7-C4: 85.3
C8-C7-C4: 110.9